# Bond lengths and angles (calculated, gas phase, atoms numbered as in the SMILES, hydrogens last)

## C#C[C@H](P(C)C)[C@](C)(CCl)[C@@H]1CO[C@@](CCO)([C@@H](C)P(C)C)C1

{"bond": "C1#C2", "length_angstrom": 1.208}
{"bond": "C2-C3", "length_angstrom": 1.457}
{"bond": "C3-P4", "length_angstrom": 1.889}
{"bond": "P4-C5", "length_angstrom": 1.835}
{"bond": "P4-C6", "length_angstrom": 1.836}
{"bond": "C3-C7", "length_angstrom": 1.566}
{"bond": "C7-C8", "length_angstrom": 1.526}
{"bond": "C7-C9", "length_angstrom": 1.538}
{"bond": "C9-Cl10", "length_angstrom": 1.797}
{"bond": "C7-C11", "length_angstrom": 1.540}
{"bond": "C11-C12", "length_angstrom": 1.524}
{"bond": "C12-O13", "length_angstrom": 1.422}
{"bond": "O13-C14", "length_angstrom": 1.439}
{"bond": "C14-C15", "length_angstrom": 1.536}
{"bond": "C15-C16", "length_angstrom": 1.513}
{"bond": "C16-O17", "length_angstrom": 1.429}
{"bond": "C14-C18", "length_angstrom": 1.540}
{"bond": "C18-C19", "length_angstrom": 1.530}
{"bond": "C18-P20", "length_angstrom": 1.866}
{"bond": "P20-C21", "length_angstrom": 1.842}
{"bond": "P20-C22", "length_angstrom": 1.837}
{"bond": "C14-C23", "length_angstrom": 1.547}
{"bond": "C23-C11", "length_angstrom": 1.531}
{"bond": "C1-H24", "length_angstrom": 1.062}
{"bond": "C3-H25", "length_angstrom": 1.096}
{"bond": "C5-H26", "length_angstrom": 1.090}
{"bond": "C5-H27", "length_angstrom": 1.090}
{"bond": "C5-H28", "length_angstrom": 1.088}
{"bond": "C6-H29", "length_angstrom": 1.090}
{"bond": "C6-H30", "length_angstrom": 1.091}
{"bond": "C6-H31", "length_angstrom": 1.090}
{"bond": "C8-H32", "length_angstrom": 1.090}
{"bond": "C8-H33", "length_angstrom": 1.090}
{"bond": "C8-H34", "length_angstrom": 1.088}
{"bond": "C9-H35", "length_angstrom": 1.086}
{"bond": "C9-H36", "length_angstrom": 1.085}
{"bond": "C11-H37", "length_angstrom": 1.093}
{"bond": "C12-H38", "length_angstrom": 1.089}
{"bond": "C12-H39", "length_angstrom": 1.089}
{"bond": "C15-H40", "length_angstrom": 1.092}
{"bond": "C15-H41", "length_angstrom": 1.092}
{"bond": "C16-H42", "length_angstrom": 1.092}
{"bond": "C16-H43", "length_angstrom": 1.093}
{"bond": "O17-H44", "length_angstrom": 0.959}
{"bond": "C18-H45", "length_angstrom": 1.097}
{"bond": "C19-H46", "length_angstrom": 1.088}
{"bond": "C19-H47", "length_angstrom": 1.091}
{"bond": "C19-H48", "length_angstrom": 1.091}
{"bond": "C21-H49", "length_angstrom": 1.092}
{"bond": "C21-H50", "length_angstrom": 1.090}
{"bond": "C21-H51", "length_angstrom": 1.088}
{"bond": "C22-H52", "length_angstrom": 1.092}
{"bond": "C22-H53", "length_angstrom": 1.086}
{"bond": "C22-H54", "length_angstrom": 1.090}
{"bond": "C23-H55", "length_angstrom": 1.091}
{"bond": "C23-H56", "length_angstrom": 1.087}

{"angle": "C1-C2-C3", "value_degrees": 177.8}
{"angle": "C2-C3-P4", "value_degrees": 111.2}
{"angle": "C2-C3-C7", "value_degrees": 113.0}
{"angle": "P4-C3-C7", "value_degrees": 115.2}
{"angle": "C3-P4-C5", "value_degrees": 103.5}
{"angle": "C3-P4-C6", "value_degrees": 97.3}
{"angle": "C5-P4-C6", "value_degrees": 98.3}
{"angle": "C3-C7-C8", "value_degrees": 110.2}
{"angle": "C3-C7-C9", "value_degrees": 104.3}
{"angle": "C3-C7-C11", "value_degrees": 108.2}
{"angle": "C8-C7-C9", "value_degrees": 111.4}
{"angle": "C8-C7-C11", "value_degrees": 109.6}
{"angle": "C9-C7-C11", "value_degrees": 113.0}
{"angle": "C7-C9-Cl10", "value_degrees": 115.8}

## C#C[C@H](P(C)C)[C@@](C)(CCl)[C@H]1CO[C@](CCO)([C@@H](C)P(C)C)C1

{"bond": "C1#C2", "length_angstrom": 1.208}
{"bond": "C2-C3", "length_angstrom": 1.456}
{"bond": "C3-P4", "length_angstrom": 1.893}
{"bond": "P4-C5", "length_angstrom": 1.839}
{"bond": "P4-C6", "length_angstrom": 1.833}
{"bond": "C3-C7", "length_angstrom": 1.560}
{"bond": "C7-C8", "length_angstrom": 1.536}
{"bond": "C7-C9", "length_angstrom": 1.529}
{"bond": "C9-Cl10", "length_angstrom": 1.792}
{"bond": "C7-C11", "length_angstrom": 1.534}
{"bond": "C11-C12", "length_angstrom": 1.521}
{"bond": "C12-O13", "length_angstrom": 1.425}
{"bond": "O13-C14", "length_angstrom": 1.455}
{"bond": "C14-C15", "length_angstrom": 1.531}
{"bond": "C15-C16", "length_angstrom": 1.522}
{"bond": "C16-O17", "length_angstrom": 1.414}
{"bond": "C14-C18", "length_angstrom": 1.548}
{"bond": "C18-C19", "length_angstrom": 1.527}
{"bond": "C18-P20", "length_angstrom": 1.869}
{"bond": "P20-C21", "length_angstrom": 1.838}
{"bond": "P20-C22", "length_angstrom": 1.837}
{"bond": "C14-C23", "length_angstrom": 1.536}
{"bond": "C23-C11", "length_angstrom": 1.526}
{"bond": "C1-H24", "length_angstrom": 1.062}
{"bond": "C3-H25", "length_angstrom": 1.096}
{"bond": "C5-H26", "length_angstrom": 1.091}
{"bond": "C5-H27", "length_angstrom": 1.090}
{"bond": "C5-H28", "length_angstrom": 1.090}
{"bond": "C6-H29", "length_angstrom": 1.089}
{"bond": "C6-H30", "length_angstrom": 1.091}
{"bond": "C6-H31", "length_angstrom": 1.087}
{"bond": "C8-H32", "length_angstrom": 1.089}
{"bond": "C8-H33", "length_angstrom": 1.089}
{"bond": "C8-H34", "length_angstrom": 1.089}
{"bond": "C9-H35", "length_angstrom": 1.087}
{"bond": "C9-H36", "length_angstrom": 1.087}
{"bond": "C11-H37", "length_angstrom": 1.091}
{"bond": "C12-H38", "length_angstrom": 1.095}
{"bond": "C12-H39", "length_angstrom": 1.090}
{"bond": "C15-H40", "length_angstrom": 1.093}
{"bond": "C15-H41", "length_angstrom": 1.095}
{"bond": "C16-H42", "length_angstrom": 1.091}
{"bond": "C16-H43", "length_angstrom": 1.092}
{"bond": "O17-H44", "length_angstrom": 0.964}
{"bond": "C18-H45", "length_angstrom": 1.097}
{"bond": "C19-H46", "length_angstrom": 1.088}
{"bond": "C19-H47", "length_angstrom": 1.087}
{"bond": "C19-H48", "length_angstrom": 1.090}
{"bond": "C21-H49", "length_angstrom": 1.090}
{"bond": "C21-H50", "length_angstrom": 1.090}
{"bond": "C21-H51", "length_angstrom": 1.089}
{"bond": "C22-H52", "length_angstrom": 1.090}
{"bond": "C22-H53", "length_angstrom": 1.090}
{"bond": "C22-H54", "length_angstrom": 1.091}
{"bond": "C23-H55", "length_angstrom": 1.089}
{"bond": "C23-H56", "length_angstrom": 1.091}

{"angle": "C1-C2-C3", "value_degrees": 177.6}
{"angle": "C2-C3-P4", "value_degrees": 111.8}
{"angle": "C2-C3-C7", "value_degrees": 112.4}
{"angle": "P4-C3-C7", "value_degrees": 118.0}
{"angle": "C3-P4-C5", "value_degrees": 96.4}
{"angle": "C3-P4-C6", "value_degrees": 104.0}
{"angle": "C5-P4-C6", "value_degrees": 97.9}
{"angle": "C3-C7-C8", "value_degrees": 107.2}
{"angle": "C3-C7-C9", "value_degrees": 112.7}
{"angle": "C3-C7-C11", "value_degrees": 109.3}
{"angle": "C8-C7-C9", "value_degrees": 104.7}
{"angle": "C8-C7-C11", "value_degrees": 112.5}
{"angle": "C9-C7-C11", "value_degrees": 110.3}
{"angle": "C7-C9-Cl10", "value_degrees": 115.0}

## C#C[C@H](SC)c1ncsc1[C@H](C)n1cnc2c1CCCC2

{"bond": "C1#C2", "length_angstrom": 1.206}
{"bond": "C2-C3", "length_angstrom": 1.459}
{"bond": "C3-S4", "length_angstrom": 1.830}
{"bond": "S4-C5", "length_angstrom": 1.799}
{"bond": "C3-C6", "length_angstrom": 1.505}
{"bond": "C6:N7", "length_angstrom": 1.376}
{"bond": "N7:C8", "length_angstrom": 1.300}
{"bond": "C8:S9", "length_angstrom": 1.715}
{"bond": "S9:C10", "length_angstrom": 1.720}
{"bond": "C10-C11", "length_angstrom": 1.508}
{"bond": "C11-C12", "length_angstrom": 1.523}
{"bond": "C11-N13", "length_angstrom": 1.457}
{"bond": "N13:C14", "length_angstrom": 1.369}
{"bond": "C14:N15", "length_angstrom": 1.312}
{"bond": "N15:C16", "length_angstrom": 1.377}
{"bond": "C16:C17", "length_angstrom": 1.365}
{"bond": "C17-C18", "length_angstrom": 1.488}
{"bond": "C18-C19", "length_angstrom": 1.533}
{"bond": "C19-C20", "length_angstrom": 1.530}
{"bond": "C20-C21", "length_angstrom": 1.532}
{"bond": "C10:C6", "length_angstrom": 1.370}
{"bond": "C17:N13", "length_angstrom": 1.382}
{"bond": "C21-C16", "length_angstrom": 1.491}
{"bond": "C1-H22", "length_angstrom": 1.062}
{"bond": "C3-H23", "length_angstrom": 1.090}
{"bond": "C5-H24", "length_angstrom": 1.088}
{"bond": "C5-H25", "length_angstrom": 1.087}
{"bond": "C5-H26", "length_angstrom": 1.087}
{"bond": "C8-H27", "length_angstrom": 1.079}
{"bond": "C11-H28", "length_angstrom": 1.092}
{"bond": "C12-H29", "length_angstrom": 1.089}
{"bond": "C12-H30", "length_angstrom": 1.089}
{"bond": "C12-H31", "length_angstrom": 1.086}
{"bond": "C14-H32", "length_angstrom": 1.075}
{"bond": "C18-H33", "length_angstrom": 1.091}
{"bond": "C18-H34", "length_angstrom": 1.095}
{"bond": "C19-H35", "length_angstrom": 1.090}
{"bond": "C19-H36", "length_angstrom": 1.093}
{"bond": "C20-H37", "length_angstrom": 1.090}
{"bond": "C20-H38", "length_angstrom": 1.093}
{"bond": "C21-H39", "length_angstrom": 1.090}
{"bond": "C21-H40", "length_angstrom": 1.093}

{"angle": "C1-C2-C3", "value_degrees": 176.9}
{"angle": "C2-C3-S4", "value_degrees": 111.1}
{"angle": "C2-C3-C6", "value_degrees": 114.9}
{"angle": "S4-C3-C6", "value_degrees": 108.2}
{"angle": "C3-S4-C5", "value_degrees": 99.0}
{"angle": "C3-C6-N7", "value_degrees": 116.5}
{"angle": "C3-C6-C10", "value_degrees": 127.8}
{"angle": "N7-C6-C10", "value_degrees": 115.6}
{"angle": "C6-N7-C8", "value_degrees": 110.2}
{"angle": "N7-C8-S9", "value_degrees": 115.5}
{"angle": "C8-S9-C10", "value_degrees": 89.5}
{"angle": "S9-C10-C11", "value_degrees": 120.3}
{"angle": "S9-C10-C6", "value_degrees": 109.2}
{"angle": "C11-C10-C6", "value_degrees": 130.5}